Calculated proton affinities (gas phase, 298.15 K, ±2 kJ/mol)

CCCOC(=O)c1cccc(CO)c1

| ion formed | atom | proton affinity (kJ/mol) |
| --- | --- | --- |
| CCCOC(=[OH+])c1cccc(CO)c1 | O | 875.3 |
| CCCOC(=O)c1cccc(C[OH2+])c1 | O | 797.9 |
| CCC[OH+]C(=O)c1cccc(CO)c1 | O | 788.0 |

CSc1cc2cccc(SC)c2[nH]1

| ion formed | atom | proton affinity (kJ/mol) |
| --- | --- | --- |
| CSc1cc2cccc([SH+]C)c2[nH]1 | S | 848.5 |
| CSc1cccc2cc([SH+]C)[nH]c12 | S | 826.3 |